# Computed proton affinities of CC(=O)OC1CCC(N)CC1 (gas phase, 298.15 K, from a machine-learned potential, ±0.02 eV)

ion formed	atom	proton affinity (eV)
CC(=O)OC1CCC([NH3+])CC1	N	9.773
CC(=[OH+])OC1CCC(N)CC1	O	8.865